# Vibrations (calculated, gas phase, harmonic)

## C[Si](C)(C)c1cnc(/C=C\c2ccncc2)[nH]1, C13H17N3Si

Harmonic vibrations (cm^-1): 12, 24, 33, 50, 75, 96, 142, 149, 157, 166, 172, 192, 198, 205, 240, 270, 319, 335, 386, 402, 458, 509, 536, 593, 627, 647, 664, 677, 678, 698, 705, 708, 747, 763, 772, 775, 784, 822, 863, 866, 868, 869, 892, 897, 986, 992, 1000, 1006, 1007, 1026, 1090, 1104, 1164, 1179, 1197, 1230, 1242, 1270, 1287, 1290, 1296, 1298, 1355, 1359, 1386, 1439, 1455, 1457, 1458, 1461, 1469, 1471, 1476, 1492, 1527, 1566, 1592, 1642, 1688, 3022, 3026, 3030, 3099, 3108, 3112, 3114, 3116, 3119, 3163, 3172, 3174, 3195, 3196, 3198, 3246, 3641
Zero-point energy: 722 kJ/mol
Entropy at 298.15 K (vibrations below 60 cm^-1 counted as 60): 573.9 J/(mol K)
Rotational constants (GHz): 0.624, 0.286, 0.221

## C[Si](C)(C)c1cnc(CO[C@@]2([Si](C)(C)CC(=O)O)C[C@@H]2[N+](=O)[O-])s1, C14H24N2O5SSi2

Harmonic vibrations (cm^-1): 12, 13, 24, 37, 44, 57, 62, 69, 74, 77, 102, 112, 117, 124, 138, 156, 158, 166, 172, 174, 175, 187, 188, 193, 202, 216, 225, 229, 241, 261, 324, 331, 341, 354, 361, 400, 415, 452, 500, 528, 554, 564, 614, 615, 640, 657, 669, 680, 680, 691, 704, 707, 708, 709, 723, 749, 763, 770, 774, 783, 796, 828, 862, 865, 866, 869, 870, 875, 888, 902, 909, 923, 996, 1002, 1018, 1052, 1081, 1090, 1118, 1127, 1162, 1180, 1199, 1229, 1250, 1260, 1269, 1285, 1288, 1290, 1293, 1298, 1299, 1354, 1374, 1391, 1413, 1454, 1456, 1459, 1459, 1460, 1461, 1467, 1469, 1470, 1472, 1474, 1477, 1478, 1511, 1550, 1598, 1787, 3020, 3026, 3027, 3030, 3030, 3036, 3040, 3090, 3107, 3108, 3108, 3110, 3112, 3114, 3116, 3117, 3117, 3127, 3147, 3154, 3215, 3241, 3257, 3762
Zero-point energy: 976 kJ/mol
Entropy at 298.15 K (vibrations below 60 cm^-1 counted as 60): 800.1 J/(mol K)
Rotational constants (GHz): 0.404, 0.097, 0.090

## C[Si](C)(C)c1cnc(N)c2ncccc12, C11H15N3Si

Harmonic vibrations (cm^-1): 48, 58, 116, 125, 134, 145, 164, 183, 196, 203, 204, 222, 249, 288, 304, 351, 360, 437, 470, 499, 524, 532, 574, 621, 622, 668, 679, 693, 699, 700, 747, 769, 773, 816, 829, 839, 862, 862, 868, 960, 964, 1001, 1002, 1038, 1063, 1149, 1165, 1218, 1279, 1288, 1290, 1297, 1302, 1341, 1392, 1417, 1441, 1457, 1461, 1461, 1470, 1471, 1479, 1498, 1525, 1594, 1612, 1633, 1652, 3027, 3027, 3028, 3107, 3107, 3110, 3114, 3115, 3116, 3172, 3175, 3195, 3211, 3601, 3742
Zero-point energy: 635 kJ/mol
Entropy at 298.15 K (vibrations below 60 cm^-1 counted as 60): 520.0 J/(mol K)
Rotational constants (GHz): 0.872, 0.416, 0.309

## C[Si](C)(C)c1cnc(NCc2cnns2)cn1, C10H15N5SSi

Harmonic vibrations (cm^-1): 21, 27, 40, 58, 72, 93, 139, 153, 160, 171, 175, 181, 189, 206, 209, 268, 313, 328, 348, 370, 414, 447, 504, 538, 551, 618, 632, 645, 650, 680, 685, 705, 708, 714, 741, 763, 769, 798, 850, 865, 868, 869, 878, 896, 908, 958, 991, 1036, 1094, 1129, 1142, 1191, 1231, 1256, 1286, 1287, 1291, 1294, 1298, 1321, 1359, 1362, 1397, 1456, 1462, 1462, 1468, 1471, 1473, 1475, 1479, 1524, 1539, 1586, 1621, 3026, 3028, 3029, 3079, 3109, 3110, 3112, 3113, 3117, 3119, 3134, 3148, 3175, 3230, 3623
Zero-point energy: 648 kJ/mol
Entropy at 298.15 K (vibrations below 60 cm^-1 counted as 60): 583.6 J/(mol K)
Rotational constants (GHz): 0.874, 0.179, 0.163

## C[Si](C)(C)c1cnc2c(CN)noc2c1Cl, C10H14ClN3OSi

Harmonic vibrations (cm^-1): 39, 51, 62, 83, 118, 133, 146, 150, 161, 177, 189, 208, 210, 214, 237, 263, 274, 330, 340, 355, 431, 446, 536, 554, 602, 609, 641, 650, 685, 698, 703, 710, 764, 774, 779, 805, 853, 867, 867, 869, 886, 896, 927, 951, 975, 1115, 1144, 1174, 1210, 1263, 1290, 1291, 1298, 1304, 1372, 1379, 1394, 1430, 1456, 1462, 1463, 1467, 1473, 1481, 1488, 1495, 1555, 1603, 1631, 1671, 3028, 3031, 3032, 3067, 3108, 3110, 3111, 3116, 3124, 3130, 3131, 3188, 3502, 3588
Zero-point energy: 606 kJ/mol
Entropy at 298.15 K (vibrations below 60 cm^-1 counted as 60): 563.1 J/(mol K)
Rotational constants (GHz): 0.798, 0.265, 0.216